Tautomeric equilibria (calculated, gas phase, 298.15 K, ±1.5 kJ/mol):

tautomer A: tautomer B; ΔH (A to B) (kJ/mol); ΔG (A to B) (kJ/mol)
CSCSCC(N)=O: CSCSC=C(N)O; 78.2; 77.4
CSCSCC(N)=O: CSCSCC(=N)O; 44.3; 45.6
CSCSCOC(C)=O: C=C(O)OCSCSC; 119.0; 118.7
N#CCSCC(=O)O: N#CCSC=C(O)O; 95.9; 93.7
N#CCSCC(N)=O: N#CCSC=C(N)O; 69.8; 70.4
N#CCSCC(N)=O: N#CCSCC(=N)O; 47.6; 49.5
N#CCSCC=O: N#CCSC=CO; 19.8; 19.9
NC(=O)CSCC1CC1: N=C(O)CSCC1CC1; 51.2; 52.1
NC(=O)CSCC1CC1: NC(O)=CSCC1CC1; 89.5; 87.9
NC(=O)CSCC=O: N=C(O)CSC=CO; 89.4; 85.9
NC(=O)CSCC=O: NC(O)=CSCC=O; 84.5; 80.8
NC(=O)CSCC=O: NC(O)=CSC=CO; 104.1; 105.4
NC(=O)CSCC=O: NC(=O)CSC=CO; 26.0; 24.8
NC(=O)CSCF: NC(O)=CSCF; 69.0; 69.6
NC(=O)CSCF: N=C(O)CSCF; 48.8; 49.9